Reaction energies, calculated (gas phase, 298.15 K, ±0.5 to 1 kcal/mol)

reaction	type	reaction enthalpy (kcal/mol)	Gibbs energy of reaction (kcal/mol)
O=C(O)C(=O)CCl + [H][H] → O=C(CCl)C(O)O	reverse of the loss of hydrogen from the alcohol	-6.5	1.8
O=C(CO)C(O)O + Cl → O=C(CCl)C(O)O + O	reverse of the exchange of chlorine for hydroxyl	-2.0	-2.6
CN + CNc1cccc(C)c1 → CNc1cccc(CN)c1 + C	reverse of the exchange of groups with methane	-4.2	-1.7
CNc1ccc(Cl)c(CN)c1 + Cl → CNc1cccc(CN)c1 + ClCl	reverse of the chlorination of the aromatic ring	30.2	29.4
NCC(=O)N(CCl)CC1CC1 + Cl → CN(CC1CC1)C(=O)CN + ClCl	reverse of the chlorination of a saturated carbon	30.9	29.9
CCCCN(C)C(=O)CN → CN(CC1CC1)C(=O)CN + [H][H]	reverse of the opening of the three-membered ring with hydrogen	36.1	27.7
COC(=O)c1nc2cc(Cl)c(SC)cc2[nH]1 + Cl → COC(=O)c1nc2ccc(SC)cc2[nH]1 + ClCl	reverse of the chlorination of the aromatic ring	27.7	26.9
COC(=O)c1nc2ccc(SC)c([N+](=O)[O-])c2[nH]1 + O → COC(=O)c1nc2ccc(SC)cc2[nH]1 + O[N+](=O)[O-]	reverse of the nitration of the aromatic ring with nitric acid	26.1	24.1
Cc1nc(C(C)C)c[nH]1 + O=CO → CC(C)c1c[nH]c(C(=O)O)n1 + C	reverse of the exchange of groups with methane	-10.1	-6.9
CC(CCl)c1c[nH]c(C(=O)O)n1 + Cl → CC(C)c1c[nH]c(C(=O)O)n1 + ClCl	reverse of the chlorination of a saturated carbon	28.7	28.2
CC(C)c1ccc([N+](=O)[O-])c(NC(=O)CC(=O)O)c1 + O → CC(C)c1cccc(NC(=O)CC(=O)O)c1 + O[N+](=O)[O-]	reverse of the nitration of the aromatic ring with nitric acid	28.9	26.6
CC(C)c1cccc(NC=O)c1 + CCC(=O)O → CC(C)c1cccc(NC(=O)CC(=O)O)c1 + C	reverse of the exchange of groups with methane	-8.1	-5.3